**Bonds broken and formed (calculated, gas phase, 298.15 K, bond dissociation enthalpies in kcal/mol, machine-learned potential, ±0.6 kcal/mol)**

CS(=O)(=O)C1CCC(C=O)CC1 + CCl → CC1CC(S(C)(=O)=O)CCC1C=O + Cl
Broken: C-H in CS(=O)(=O)C1CCC(C=O)CC1 99.6, C-Cl in CCl 83.6
Formed: C-C in CC1CC(S(C)(=O)=O)CCC1C=O 88.9, H-Cl in Cl 103.0
ΔH = 183.2 - 191.9 = -8.7 kcal/mol

CSC1CCC(C(C)=O)CC1 + O → CC(=O)O + CSC1CCCCC1
Broken: C-C in CSC1CCC(C(C)=O)CC1 82.4, O-H in O 118.6
Formed: C-O in CC(=O)O 109.3, C-H in CSC1CCCCC1 99.2
ΔH = 201.0 - 208.5 = -7.5 kcal/mol